**Reaction enthalpies from bond strengths, computed (isolated molecules, 298.15 K, bond dissociation enthalpies in kcal/mol, from a machine-learned potential, ±0.5 kcal/mol)**

Clc1conc1Cl + CCl → C + Clc1noc(Cl)c1Cl; broken H-C in Clc1conc1Cl 120.3, C-Cl in CCl 83.6; formed H-C in C 104.7, C-Cl in Clc1noc(Cl)c1Cl 100.6; ΔH 203.9 - 205.3 = -1.4 kcal/mol

Clc1nc[nH]n1 + S → Sc1nc(Cl)n[nH]1 + [H][H]; broken C-H in Clc1nc[nH]n1 118.8, S-H in S 90.9; formed C-S in Sc1nc(Cl)n[nH]1 93.4, H-H in [H][H] 104.1; ΔH 209.7 - 197.5 = 12.2 kcal/mol

Clc1nccnn1 + Cl → ClCl + c1cnncn1; broken Cl-C in Clc1nccnn1 93.3, Cl-H in Cl 103.0; formed Cl-Cl in ClCl 57.8, C-H in c1cnncn1 110.3; ΔH 196.3 - 168.1 = 28.2 kcal/mol

Clc1ncncn1 + C → CCl + c1ncncn1; broken Cl-C in Clc1ncncn1 92.7, C-H in C 104.7; formed Cl-C in CCl 83.6, C-H in c1ncncn1 108.2; ΔH 197.4 - 191.8 = 5.6 kcal/mol